## Computed enthalpies of isomers (gas phase, 298.15 K)

### C5H6N2 (±0.014 eV)

isomer,ΔH relative to the lowest isomer listed (eV)
C#CCNCC#N,0.000
C#CCCN=C=N,0.002

### C12H22O (±0.01 eV)

isomer,ΔH relative to the lowest isomer listed (eV)
C=C(CO/C=C/C(C)C)C(C)(C)C,0.000
C=C(CO/C=C\C(C)C)C(C)(C)C,0.021

### C17H23N3OS2 (±0.014 eV)

isomer,ΔH relative to the lowest isomer listed (eV)
C=C[C@H]1CC[C@](/C=C/c2nsc(SC)c2NC)(C(N)=O)[C@@H]2C[C@H]12,0.000
C=C[C@H]1CC[C@](/C=C/c2nsc(SC)c2NC)(C(N)=O)[C@H]2C[C@@H]12,0.044
C=C[C@H]1CC[C@](/C=C\c2nsc(SC)c2NC)(C(N)=O)[C@@H]2C[C@H]12,0.110

### C6H10N2O4 (±0.02 eV)

isomer,ΔH relative to the lowest isomer listed (eV)
COC(=O)[C@H](N)C(=O)NCC=O,0.000
CN(C)/C=N/OC(=O)CC(=O)O,1.305

### C10H16N4O3 (±0.012 eV)

isomer,ΔH relative to the lowest isomer listed (eV)
NC(=O)[C@H]1CCCC[C@@H]1C(O)(O)c1c[nH]nn1,0.000
NC(=O)[C@H]1CCCC[C@H]1C(O)(O)c1c[nH]nn1,0.041

### C4H10N2O3 (±0.018 eV)

isomer,ΔH relative to the lowest isomer listed (eV)
CO[C@H](NCN)C(=O)O,0.000
CO[C@H](N)C(=O)OCN,0.001

### C10H13NO2 (±0.02 eV)

isomer,ΔH relative to the lowest isomer listed (eV)
CC(=O)NC[C@H](O)c1ccccc1,0.000
Nc1ccc(CO/C=C/CO)cc1,1.604
OCC/C=C/OCc1ccncc1,1.869
O=N[C@H](CCCO)c1ccccc1,2.933
C#CC[C@H](C=C)C[C@H](C=C)[N+](=O)[O-],6.006

### C8H14O3S (±0.01 eV)

isomer,ΔH relative to the lowest isomer listed (eV)
C[S@](=O)CC(=O)C[C@H](O)C1CC1,0.000
C[S@](=O)CC(=O)C[C@@H](O)C1CC1,0.011